# Calculated reaction enthalpies from bond strengths (gas phase, 298.15 K, bond dissociation enthalpies in kJ/mol, from a machine-learned potential, ±2 kJ/mol)

CS(=O)(=O)C1CCNC1 + OO (hydrogen peroxide) → CS(=O)(=O)O + OC1CCNC1
Broken: S-C in CS(=O)(=O)C1CCNC1 297.8, O-O in OO (hydrogen peroxide) 209.5
Formed: S-O in CS(=O)(=O)O 378.3, C-O in OC1CCNC1 397.1
ΔH = 507.3 - 775.4 = -268.1 kJ/mol

CC(=O)Oc1cccc(NCN)c1 + Br (hydrogen bromide) → CC(=O)Br + NCNc1cccc(O)c1
Broken: C-O in CC(=O)Oc1cccc(NCN)c1 317.2, Br-H in Br (hydrogen bromide) 364.7
Formed: C-Br in CC(=O)Br 290.0, O-H in NCNc1cccc(O)c1 363.0
ΔH = 681.9 - 653.0 = 28.9 kJ/mol